Calculated tautomers (gas phase, 298.15 K, from a machine-learned potential, ±0.3 kcal/mol):

tautomer A	tautomer B	ΔH (A to B) (kcal/mol)	ΔG (A to B) (kcal/mol)
CSCC(C)(C)OC(C)=O	C=C(O)OC(C)(C)CSC	26.7	27.5
CCC(C)C(=O)O	CCC(C)=C(O)O	26.0	24.9
CCC(C)C(C)=O	CCC(C)=C(C)O	11.4	11.2
CCC(C)C(C)=O	C=C(O)C(C)CC	11.2	11.8
CCC(C)C(N)=O	CCC(C)=C(N)O	24.3	24.7
CCC(C)C(N)=O	CCC(C)C(=N)O	12.3	13.3